Calculated conformers of CO[C@@H]1C[C@@H](C)CC[C@@H]1CCO (isolated molecules, atoms numbered as in the SMILES, hydrogens last, machine-learned potential, ±0.4 kJ/mol):

| conformer | shape | relative energy (kJ/mol) |
| --- | --- | --- |
| 1 | C1-O2-C3-C4 -70°; C8-C9-C10-C11 64°; C9-C10-C11-O12 58°; C10-C11-O12-H32 178°; O2 on C3 axial; C6 on C5 equatorial; C10 on C9 equatorial | 0.00 |
| 2 | C1-O2-C3-C4 -74°; C8-C9-C10-C11 68°; C9-C10-C11-O12 58°; C10-C11-O12-H32 63°; O2 on C3 axial; C6 on C5 equatorial; C10 on C9 equatorial | 1.04 |
| 3 | C1-O2-C3-C4 -71°; C8-C9-C10-C11 69°; C9-C10-C11-O12 176°; C10-C11-O12-H32 58°; O2 on C3 axial; C6 on C5 equatorial; C10 on C9 equatorial | 3.33 |
| 4 | C1-O2-C3-C4 -85°; C8-C9-C10-C11 167°; C9-C10-C11-O12 74°; C10-C11-O12-H32 177°; O2 on C3 axial; C6 on C5 equatorial; C10 on C9 equatorial | 3.40 |
| 5 | C1-O2-C3-C4 -69°; C8-C9-C10-C11 73°; C9-C10-C11-O12 -71°; C10-C11-O12-H32 -59°; O2 on C3 axial; C6 on C5 equatorial; C10 on C9 equatorial | 5.89 |